Calculated interaction energies (gas phase, molecules kept rigid in the shapes that they have in contact, zero with the same shapes far apart, machine-learned potential, ±0.004 eV)

**NC(=O)CCO and CC(N)=O, H···O**

{"distance_angstrom": 1.40, "energy_ev": -0.261}
{"distance_angstrom": 1.60, "energy_ev": -0.624}
{"distance_angstrom": 1.80, "energy_ev": -0.703}
{"distance_angstrom": 2.00, "energy_ev": -0.661}
{"distance_angstrom": 2.20, "energy_ev": -0.575}
{"distance_angstrom": 2.50, "energy_ev": -0.439}
{"distance_angstrom": 2.80, "energy_ev": -0.327}
{"distance_angstrom": 3.30, "energy_ev": -0.200}
{"distance_angstrom": 3.80, "energy_ev": -0.127}
{"distance_angstrom": 4.80, "energy_ev": -0.057}
{"distance_angstrom": 5.80, "energy_ev": -0.028}
{"distance_angstrom": 7.80, "energy_ev": -0.010}

**CC[C@@H]([SiH3])Br and c1ccsc1, Si···C**

{"distance_angstrom": 3.28, "energy_ev": -0.115}
{"distance_angstrom": 3.48, "energy_ev": -0.205}
{"distance_angstrom": 3.68, "energy_ev": -0.226}
{"distance_angstrom": 3.88, "energy_ev": -0.214}
{"distance_angstrom": 4.08, "energy_ev": -0.189}
{"distance_angstrom": 4.38, "energy_ev": -0.147}
{"distance_angstrom": 4.68, "energy_ev": -0.111}
{"distance_angstrom": 5.18, "energy_ev": -0.068}
{"distance_angstrom": 5.68, "energy_ev": -0.043}
{"distance_angstrom": 6.68, "energy_ev": -0.019}
{"distance_angstrom": 7.68, "energy_ev": -0.009}
{"distance_angstrom": 9.68, "energy_ev": -0.003}